One bond to hydrogen stretched or pressed, calculated positions (Å) and forces (eV/Å, ±0.009). Atoms in the order of the SMILES, hydrogens last

| molecule | bond | relaxed length (Å) | length (Å) | force on H, away from its neighbour (eV/Å) | energy above the relaxed shape (eV) |
| --- | --- | --- | --- | --- | --- |
| N[C@@H]([SiH3])C(=O)NCC(=O)O | N1–H12 | 1.01 | 1.11 | -3.23 | 0.18 |

## N[C@@H]([SiH3])C(=O)NCC(=O)O

| atom | x (Å) | y (Å) | z (Å) | Fx (eV/Å) | Fy (eV/Å) | Fz (eV/Å) |
| --- | --- | --- | --- | --- | --- | --- |
| N1 | -1.43 | -1.49 | -1.13 | -0.38 | -2.98 | 0.23 |
| C2 | -1.40 | -0.83 | 0.17 | -0.07 | -0.07 | 0.05 |
| Si3 | -0.64 | -1.97 | 1.49 | -0.01 | 0.00 | -0.02 |
| C4 | -0.57 | 0.42 | 0.15 | -0.01 | -0.02 | -0.02 |
| O5 | -0.60 | 1.22 | 1.09 | 0.00 | 0.00 | -0.01 |
| N6 | 0.23 | 0.59 | -0.91 | 0.01 | 0.01 | 0.01 |
| C7 | 1.07 | 1.76 | -1.08 | 0.00 | 0.01 | -0.01 |
| C8 | 2.30 | 1.76 | -0.18 | -0.03 | -0.01 | -0.01 |
| O9 | 3.42 | 1.81 | -0.62 | 0.02 | 0.01 | 0.00 |
| O10 | 2.05 | 1.72 | 1.13 | 0.00 | -0.01 | 0.02 |
| H11 | -2.16 | -1.10 | -1.72 | -0.06 | -0.12 | 0.02 |
| H12 | -1.64 | -2.58 | -1.04 | 0.50 | 3.18 | -0.27 |
| H13 | -2.39 | -0.53 | 0.55 | 0.01 | 0.00 | 0.01 |
| H14 | -1.31 | -3.29 | 1.34 | 0.00 | 0.01 | 0.00 |
| H15 | 0.80 | -2.11 | 1.22 | 0.01 | 0.00 | 0.00 |
| H16 | -0.88 | -1.43 | 2.83 | 0.00 | 0.00 | 0.01 |
| H17 | 0.22 | -0.16 | -1.60 | 0.01 | 0.00 | 0.00 |
| H18 | 0.47 | 2.65 | -0.86 | 0.00 | 0.00 | 0.00 |
| H19 | 1.41 | 1.80 | -2.11 | 0.00 | 0.00 | -0.01 |
| H20 | 1.08 | 1.68 | 1.28 | 0.01 | 0.00 | 0.00 |